## Isomers of C11H18N4O3S (calculated, isolated molecules, 298.15 K, ±3 kJ/mol)

isomer,relative enthalpy (kJ/mol)
CO[C@@H]1[C@H](C(C)(C)C)[C@H]1S(=O)(=O)Nc1ccnnn1,194.8
C=C[C@@]1([C@@H](C)CS(=O)(=O)Nc2ncon2)CCNC1,104.1
O=S(=O)(Cc1nnno1)N[C@@H]1CCC[C@@H]2CCC[C@H]21,71.2
COc1cc(NS(=O)(=O)[C@@H]2CCCN2)ccc1NN,56.5
CN(c1nnc(N)cc1S(C)(=O)=O)C1(O)CCCC1,0.0